**Calculated bond strengths (isolated molecules, 298.15 K, some bonds left out, from a machine-learned potential, ±2 kJ/mol)**

**CC(=O)NCNc1cccc(Br)c1**

| bond | radicals formed | bond dissociation enthalpy (kJ/mol) |
| --- | --- | --- |
| C-H | CC(=O)NCNc1cc[c]c(Br)c1 + [H] | 482 |
| C-H | CC(=O)NCNc1[c]c(Br)ccc1 + [H] | 472 |
| C-H | CC(=O)NCNc1[c]ccc(Br)c1 + [H] | 471 |
| C-H | CC(=O)NCNc1c[c]cc(Br)c1 + [H] | 471 |
| N-H | CC(=O)[N]CNc1cccc(Br)c1 + [H] | 458 |
| C-N | CC(=O)NC[NH] + Brc1c[c]ccc1 | 431 |
| C-H | [CH2]C(=O)NCNc1cccc(Br)c1 + [H] | 413 |
| C-N | C[C]=O + [NH]CNc1cccc(Br)c1 | 412 |
| C-H | CC(=O)N[CH]Nc1cccc(Br)c1 + [H] | 393 |
| N-H | CC(=O)NC[N]c1cccc(Br)c1 + [H] | 382 |
| C-N | CC([NH])=O + [CH2]Nc1cccc(Br)c1 | 379 |
| C-C | [CH3] + O=[C]NCNc1cccc(Br)c1 | 374 |
| C-Br | CC(=O)NCNc1c[c]ccc1 + [Br] | 344 |
| C-N | [CH2]NC(C)=O + [NH]c1cccc(Br)c1 | 299 |

**CC(CS(C)(=O)=O)c1ccc(C(=O)CC(N)=O)nn1**

| bond | radicals formed | bond dissociation enthalpy (kJ/mol) |
| --- | --- | --- |
| C-H | CC(CS(C)(=O)=O)c1c[c]c(C(=O)CC(N)=O)nn1 + [H] | 476 |
| N-H | CC(CS(C)(=O)=O)c1ccc(C(=O)CC([NH])=O)nn1 + [H] | 474 |
| C-H | CC(CS(C)(=O)=O)c1[c]cc(C(=O)CC(N)=O)nn1 + [H] | 470 |
| C-H | [CH2]S(=O)(=O)CC(C)c1ccc(C(=O)CC(N)=O)nn1 + [H] | 435 |
| C-H | [CH2]C(CS(C)(=O)=O)c1ccc(C(=O)CC(N)=O)nn1 + [H] | 424 |
| C-H | CC([CH]S(C)(=O)=O)c1ccc(C(=O)CC(N)=O)nn1 + [H] | 420 |
| C-C | C[CH]CS(C)(=O)=O + NC(=O)CC(=O)c1cc[c]nn1 | 419 |
| C-N | CC(CS(C)(=O)=O)c1ccc(C(=O)C[C]=O)nn1 + [NH2] | 417 |
| C-C | CC(CS(C)(=O)=O)c1cc[c]nn1 + NC(=O)C[C]=O | 400 |
| C-H | CC(CS(C)(=O)=O)c1ccc(C(=O)[CH]C(N)=O)nn1 + [H] | 377 |
| C-C | CC(CS(C)(=O)=O)c1ccc([C]=O)nn1 + [CH2]C(N)=O | 356 |
| C-H | C[C](CS(C)(=O)=O)c1ccc(C(=O)CC(N)=O)nn1 + [H] | 355 |
| C-C | [CH2]C(=O)c1ccc(C(C)CS(C)(=O)=O)nn1 + N[C]=O | 338 |
| C-C | C[CH]c1ccc(C(=O)CC(N)=O)nn1 + [CH2]S(C)(=O)=O | 337 |
| C-C | [CH3] + CS(=O)(=O)C[CH]c1ccc(C(=O)CC(N)=O)nn1 | 324 |
| C-S | [CH2]C(C)c1ccc(C(=O)CC(N)=O)nn1 + C[S](=O)=O | 304 |
| C-S | CC(C[S](=O)=O)c1ccc(C(=O)CC(N)=O)nn1 + [CH3] | 303 |

**CC#Cc1cc[nH]n1**

| bond | radicals formed | bond dissociation enthalpy (kJ/mol) |
| --- | --- | --- |
| C-C | [C]#CC + [c]1cc[nH]n1 | 600 |
| C-C | [CH3] + [C]#Cc1cc[nH]n1 | 518 |
| C-H | CC#Cc1[c]c[nH]n1 + [H] | 508 |
| C-H | CC#Cc1c[c][nH]n1 + [H] | 500 |
| N-H | CC#CC1=N[N]C=C1 + [H] | 429 |
| C-H | [CH2]C#Cc1cc[nH]n1 + [H] | 372 |

**NC(=O)c1ccc(C(F)(F)F)nc1**

| bond | radicals formed | bond dissociation enthalpy (kJ/mol) |
| --- | --- | --- |
| C-F | NC(=O)c1ccc([C](F)F)nc1 + [F] | 495 |
| C-H | NC(=O)c1c[c]c(C(F)(F)F)nc1 + [H] | 480 |
| C-H | NC(=O)c1[c]cc(C(F)(F)F)nc1 + [H] | 467 |
| N-H | [NH]C(=O)c1ccc(C(F)(F)F)nc1 + [H] | 466 |
| C-H | NC(=O)c1[c]nc(C(F)(F)F)cc1 + [H] | 442 |
| C-C | NC(=O)c1cc[c]nc1 + F[C](F)F | 435 |
| C-C | N[C]=O + FC(F)(F)c1cc[c]cn1 | 421 |
| C-N | [NH2] + O=[C]c1ccc(C(F)(F)F)nc1 | 417 |

**CC(C)c1cc2cccc(C3CC3)c2[nH]1**

| bond | radicals formed | bond dissociation enthalpy (kJ/mol) |
| --- | --- | --- |
| C-H | CC(C)c1[c]c2cccc(C3CC3)c2[nH]1 + [H] | 499 |
| C-C | CC(C)c1cc2ccc[c]c2[nH]1 + [CH]1CC1 | 476 |
| C-H | CC(C)c1cc2cc[c]c(C3CC3)c2[nH]1 + [H] | 473 |
| C-H | CC(C)c1cc2[c]ccc(C3CC3)c2[nH]1 + [H] | 473 |
| C-H | CC(C)c1cc2c[c]cc(C3CC3)c2[nH]1 + [H] | 472 |
| C-C | C[CH]C + [c]1cc2cccc(C3CC3)c2[nH]1 | 455 |
| C-H | CC(C)c1cc2cccc(C3[CH]C3)c2[nH]1 + [H] | 455 |
| C-H | [CH2]C(C)c1cc2cccc(C3CC3)c2[nH]1 + [H] | 425 |
| C-H | CC(C)c1cc2cccc([C]3CC3)c2[nH]1 + [H] | 403 |
| N-H | CC(C)C1=Cc2cccc(C3CC3)c2[N]1 + [H] | 377 |
| C-H | C[C](C)c1cc2cccc(C3CC3)c2[nH]1 + [H] | 349 |
| C-C | [CH3] + C[CH]c1cc2cccc(C3CC3)c2[nH]1 | 310 |

**[N-]=[N+]=NCCc1ccc([N+](=O)[O-])cc1**

| bond | radicals formed | bond dissociation enthalpy (kJ/mol) |
| --- | --- | --- |
| C-H | [N-]=[N+]=NCCc1c[c]c([N+](=O)[O-])cc1 + [H] | 484 |
| C-H | [N-]=[N+]=NCCc1[c]cc([N+](=O)[O-])cc1 + [H] | 476 |
| C-C | [CH2]CN=[N+]=[N-] + O=[N+]([O-])c1cc[c]cc1 | 439 |
| C-H | [N-]=[N+]=N[CH]Cc1ccc([N+](=O)[O-])cc1 + [H] | 383 |
| C-H | [N-]=[N+]=NC[CH]c1ccc([N+](=O)[O-])cc1 + [H] | 372 |
| C-N | [N-]=[N+]=NCCc1cc[c]cc1 + O=[N+][O-] | 309 |
| C-N | [N]=[N+]=[N-] + [CH2]Cc1ccc([N+](=O)[O-])cc1 | 305 |
| C-C | [CH2]N=[N+]=[N-] + [CH2]c1ccc([N+](=O)[O-])cc1 | 289 |

**CC#CC=CCOO**

| bond | radicals formed | bond dissociation enthalpy (kJ/mol) |
| --- | --- | --- |
| C-C | [C]#CC + [CH]=CCOO | 580 |
| C-C | [CH3] + [C]#CC=CCOO | 514 |
| C-H | CC#CC=[C]COO + [H] | 457 |
| C-H | CC#C[C]=CCOO + [H] | 421 |
| C-H | [CH2]C#CC=CCOO + [H] | 368 |
| O-H | CC#CC=CCO[O] + [H] | 359 |
| C-O | [CH2]C=CC#CC + [O]O | 213 |
| O-O | CC#CC=CC[O] + [OH] | 186 |

**CC(=O)OCNC(=O)NCS**

| bond | radicals formed | bond dissociation enthalpy (kJ/mol) |
| --- | --- | --- |
| N-H | CC(=O)OC[N]C(=O)NCS + [H] | 447 |
| N-H | CC(=O)OCNC(=O)[N]CS + [H] | 432 |
| C-O | C[C]=O + [O]CNC(=O)NCS | 424 |
| C-N | CC(=O)OC[NH] + O=[C]NCS | 414 |
| C-H | CC(=O)O[CH]NC(=O)NCS + [H] | 414 |
| C-H | [CH2]C(=O)OCNC(=O)NCS + [H] | 412 |
| C-N | CC(=O)OCN[C]=O + [NH]CS | 403 |
| C-N | [CH2]OC(C)=O + [NH]C(=O)NCS | 401 |
| C-C | [CH3] + O=[C]OCNC(=O)NCS | 398 |
| C-H | CC(=O)OCNC(=O)N[CH]S + [H] | 389 |
| S-H | CC(=O)OCNC(=O)NC[S] + [H] | 371 |
| C-N | CC(=O)OCNC([NH])=O + [CH2]S | 366 |
| C-O | CC([O])=O + [CH2]NC(=O)NCS | 365 |
| C-S | [CH2]NC(=O)NCOC(C)=O + [SH] | 294 |